Bond lengths and angles of Cc1ccc(/C=C\C=N\O)cc1, computed (gas phase, atoms numbered as in the SMILES, hydrogens last)

| bond | length (Å) |
| --- | --- |
| C1-C2 | 1.502 |
| C2:C3 | 1.394 |
| C3:C4 | 1.389 |
| C4:C5 | 1.397 |
| C5-C6 | 1.469 |
| C6=C7 | 1.346 |
| C7-C8 | 1.449 |
| C8=N9 | 1.282 |
| N9-O10 | 1.399 |
| C5:C11 | 1.399 |
| C11:C12 | 1.388 |
| C12:C2 | 1.395 |
| C1-H13 | 1.088 |
| C1-H14 | 1.089 |
| C1-H15 | 1.091 |
| C3-H16 | 1.082 |
| C4-H17 | 1.082 |
| C6-H18 | 1.084 |
| C7-H19 | 1.082 |
| C8-H20 | 1.085 |
| O10-H21 | 0.960 |
| C11-H22 | 1.081 |
| C12-H23 | 1.083 |

| angle | value (degrees) |
| --- | --- |
| C1-C2-C3 | 121.3 |
| C1-C2-C12 | 120.7 |
| C3-C2-C12 | 118.0 |
| C2-C3-C4 | 121.0 |
| C3-C4-C5 | 121.0 |
| C4-C5-C6 | 119.3 |
| C4-C5-C11 | 117.9 |
| C6-C5-C11 | 122.7 |
| C5-C6-C7 | 127.4 |
| C6-C7-C8 | 125.6 |
| C7-C8-N9 | 118.4 |
| C8-N9-O10 | 110.2 |
| C5-C11-C12 | 120.8 |
| C11-C12-C2 | 121.2 |